Calculated heats of reaction (gas phase, 298.15 K, ±0.03 eV)

{"reaction": "[SiH3]Cc1ccc(Cl)cc1 + ClCl (chlorine) -> [SiH3]Cc1ccc(Cl)cc1Cl + Cl (hydrogen chloride)", "type": "chlorination of the aromatic ring", "heat_of_reaction_ev": -1.271, "gibbs_energy_of_reaction_ev": -1.240}
{"reaction": "[SiH3]Cc1ccc(Cl)cc1 + ClCl (chlorine) -> [SiH3]Cc1ccc(Cl)c(Cl)c1 + Cl (hydrogen chloride)", "type": "chlorination of the aromatic ring", "heat_of_reaction_ev": -1.187, "gibbs_energy_of_reaction_ev": -1.158}
{"reaction": "[SiH3]Cc1ccco1 + C (methane) -> C[SiH3] + Cc1ccco1 (2-methylfuran)", "type": "exchange of groups with methane", "heat_of_reaction_ev": 0.012, "gibbs_energy_of_reaction_ev": -0.038}
{"reaction": "[SiH3]Cc1ccco1 + ClCl (chlorine) -> [SiH3]C(Cl)c1ccco1 + Cl (hydrogen chloride)", "type": "chlorination of a saturated carbon", "heat_of_reaction_ev": -1.119, "gibbs_energy_of_reaction_ev": -1.091}
{"reaction": "[SiH3]Cc1cccs1 + ClCl (chlorine) -> [SiH3]Cc1sccc1Cl + Cl (hydrogen chloride)", "type": "chlorination of the aromatic ring", "heat_of_reaction_ev": -1.262, "gibbs_energy_of_reaction_ev": -1.238}
{"reaction": "[SiH3]Cc1cccs1 + O[N+](=O)[O-] (nitric acid) -> O=[N+]([O-])c1ccsc1C[SiH3] + O (water)", "type": "nitration of the aromatic ring with nitric acid", "heat_of_reaction_ev": -1.311, "gibbs_energy_of_reaction_ev": -1.236}
{"reaction": "c1ccc([SiH2]CC2CC2)cc1 + C (methane) -> CC1CC1 (methylcyclopropane) + C[SiH2]c1ccccc1", "type": "exchange of groups with methane", "heat_of_reaction_ev": 0.040, "gibbs_energy_of_reaction_ev": -0.067}
{"reaction": "c1ccc([SiH2]CC2CC2)cc1 + ClCl (chlorine) -> Clc1ccc([SiH2]CC2CC2)cc1 + Cl (hydrogen chloride)", "type": "chlorination of the aromatic ring", "heat_of_reaction_ev": -1.287, "gibbs_energy_of_reaction_ev": -1.260}
{"reaction": "c1csc(C[SiH2]C2CO2)c1 + O[N+](=O)[O-] (nitric acid) -> O=[N+]([O-])c1ccc(C[SiH2]C2CO2)s1 + O (water)", "type": "nitration of the aromatic ring with nitric acid", "heat_of_reaction_ev": -1.193, "gibbs_energy_of_reaction_ev": -1.126}
{"reaction": "c1csc(C[SiH2]C2CO2)c1 + ClCl (chlorine) -> Clc1csc(C[SiH2]C2CO2)c1 + Cl (hydrogen chloride)", "type": "chlorination of the aromatic ring", "heat_of_reaction_ev": -1.214, "gibbs_energy_of_reaction_ev": -1.187}
{"reaction": "C#CCc1c[nH]c2ccccc12 + C (methane) -> C#C (acetylene) + CCc1c[nH]c2ccccc12", "type": "exchange of groups with methane", "heat_of_reaction_ev": 0.261, "gibbs_energy_of_reaction_ev": 0.260}
{"reaction": "C#CCc1c[nH]c2ccccc12 + [H][H] (hydrogen) -> C=CCc1c[nH]c2ccccc12", "type": "hydrogenation of the C#C bond to C=C", "heat_of_reaction_ev": -1.791, "gibbs_energy_of_reaction_ev": -1.399}
{"reaction": "C#Cc1c[nH]c2ccccc12 + C (methane) -> C#C (acetylene) + Cc1c[nH]c2ccccc12", "type": "exchange of groups with methane", "heat_of_reaction_ev": 0.402, "gibbs_energy_of_reaction_ev": 0.388}
{"reaction": "C#Cc1c[nH]c2ccccc12 + [H][H] (hydrogen) -> C=Cc1c[nH]c2ccccc12", "type": "hydrogenation of the C#C bond to C=C", "heat_of_reaction_ev": -1.729, "gibbs_energy_of_reaction_ev": -1.350}
{"reaction": "C=C(C)c1c[nH]c2ccccc12 + Cl (hydrogen chloride) -> CC(C)(Cl)c1c[nH]c2ccccc12", "type": "addition of hydrogen chloride to the C=C bond", "heat_of_reaction_ev": -0.636, "gibbs_energy_of_reaction_ev": -0.154}
{"reaction": "C=C(C)c1c[nH]c2ccccc12 + ClCl (chlorine) -> C=C(C)c1c(Cl)[nH]c2ccccc12 + Cl (hydrogen chloride)", "type": "chlorination of the aromatic ring", "heat_of_reaction_ev": -1.162, "gibbs_energy_of_reaction_ev": -1.152}